Computed effects of one substituent (gas phase, 298.15 K, ±0.02 eV):

Bond dissociation enthalpy

substituent: molecule | product | bond dissociation enthalpy (eV)
- dimethylamino: CN(C)c1cnccc1F | CN(C)c1cnc[c]c1F + [H] | 4.893
- hydroxy: Oc1cnccc1F | Oc1cnc[c]c1F + [H] | 4.992
- methoxy: COc1cnccc1F | COc1cnc[c]c1F + [H] | 4.993
- methylthio: CSc1cnccc1F | CSc1cnc[c]c1F + [H] | 4.996
- tert-butyl: CC(C)(C)c1cnccc1F | CC(C)(C)c1cnc[c]c1F + [H] | 4.999
- acetamido: CC(=O)Nc1cnccc1F | CC(=O)Nc1cnc[c]c1F + [H] | 4.999
- fluoro: Fc1ccncc1F | Fc1[c]cncc1F + [H] | 5.002
- cyclopropyl: Fc1ccncc1C1CC1 | Fc1[c]cncc1C1CC1 + [H] | 5.003
- bromo: Fc1ccncc1Br | Fc1[c]cncc1Br + [H] | 5.005
- ethyl: CCc1cnccc1F | CCc1cnc[c]c1F + [H] | 5.006
- acetoxy: CC(=O)Oc1cnccc1F | CC(=O)Oc1cnc[c]c1F + [H] | 5.007
- benzyl: Fc1ccncc1Cc1ccccc1 | Fc1[c]cncc1Cc1ccccc1 + [H] | 5.008
- phenyl: Fc1ccncc1-c1ccccc1 | Fc1[c]cncc1-c1ccccc1 + [H] | 5.009
- vinyl: C=Cc1cnccc1F | C=Cc1cnc[c]c1F + [H] | 5.015
- H: Fc1ccncc1 | Fc1[c]cncc1 + [H] | 5.019
- acetyl: CC(=O)c1cnccc1F | CC(=O)c1cnc[c]c1F + [H] | 5.020
- carbamoyl: NC(=O)c1cnccc1F | NC(=O)c1cnc[c]c1F + [H] | 5.021
- ethynyl: C#Cc1cnccc1F | C#Cc1cnc[c]c1F + [H] | 5.023
- formyl: O=Cc1cnccc1F | O=Cc1cnc[c]c1F + [H] | 5.031
- cyano: N#Cc1cnccc1F | N#Cc1cnc[c]c1F + [H] | 5.049

- vinyl: C=CCC(C)OC(C)=O | C=C[CH]C(C)OC(C)=O + [H] | 3.770
- ethynyl: C#CCC(C)OC(C)=O | C#C[CH]C(C)OC(C)=O + [H] | 3.915
- amino: CC(=O)OC(C)CN | CC(=O)OC(C)[CH]N + [H] | 3.919
- acetamido: CC(=O)NCC(C)OC(C)=O | CC(=O)N[CH]C(C)OC(C)=O + [H] | 3.937
- hydroxy: CC(=O)OC(C)CO | CC(=O)OC(C)[CH]O + [H] | 3.977
- acetyl: CC(=O)CC(C)OC(C)=O | CC(=O)[CH]C(C)OC(C)=O + [H] | 4.057
- methylthio: CSCC(C)OC(C)=O | CS[CH]C(C)OC(C)=O + [H] | 4.060
- methoxy: COCC(C)OC(C)=O | CO[CH]C(C)OC(C)=O + [H] | 4.096
- mercapto: CC(=O)OC(C)CS | CC(=O)OC(C)[CH]S + [H] | 4.115
- carbamoyl: CC(=O)OC(C)CC(N)=O | CC(=O)OC(C)[CH]C(N)=O + [H] | 4.156
- cyclopropyl: CC(=O)OC(C)CC1CC1 | CC(=O)OC(C)[CH]C1CC1 + [H] | 4.221
- chloro: CC(=O)OC(C)CCl | CC(=O)OC(C)[CH]Cl + [H] | 4.246
- bromo: CC(=O)OC(C)CBr | CC(=O)OC(C)[CH]Br + [H] | 4.301
- fluoro: CC(=O)OC(C)CF | CC(=O)OC(C)[CH]F + [H] | 4.328
- methyl: CCC(C)OC(C)=O | C[CH]C(C)OC(C)=O + [H] | 4.330
- ethyl: CCCC(C)OC(C)=O | CC[CH]C(C)OC(C)=O + [H] | 4.342
- isopropyl: CC(=O)OC(C)CC(C)C | CC(=O)OC(C)[CH]C(C)C + [H] | 4.354
- methylsulfonyl: CC(=O)OC(C)CS(C)(=O)=O | CC(=O)OC(C)[CH]S(C)(=O)=O + [H] | 4.366
- H: CC(=O)OC(C)C | [CH2]C(C)OC(C)=O + [H] | 4.461
- trifluoromethyl: CC(=O)OC(C)CC(F)(F)F | CC(=O)OC(C)[CH]C(F)(F)F + [H] | 4.479

Deprotonation enthalpy

substituent: molecule | product | deprotonation enthalpy (eV)
- trifluoromethoxy: CC(C)NC(=S)NOC(F)(F)F | CC(C)NC(=S)[N-]OC(F)(F)F | 14.302
- cyanomethyl: CC(C)NC(=S)NCC#N | CC(C)NC(=S)[N-]CC#N | 14.385
- acetoxy: CC(=O)ONC(=S)NC(C)C | CC(=O)O[N-]C(=S)NC(C)C | 14.432
- bromo: CC(C)NC(=S)NBr | CC(C)NC(=S)[N-]Br | 14.452
- vinyl: C=CNC(=S)NC(C)C | C=C[N-]C(=S)NC(C)C | 14.713
- aminomethyl: CC(C)NC(=S)NCN | CC(C)NC(=S)[N-]CN | 14.921
- H: CC(C)NC(N)=S | CC(C)NC([NH-])=S | 15.030